Enthalpies of isomers, calculated (gas phase, 298.15 K, from a machine-learned potential, ±1.3 kJ/mol)

C5H10ClNO2:

isomer	ΔH relative to the lowest isomer listed (kJ/mol)
CN(C)C[C@H](Cl)C(=O)O	63
COC(=O)[C@H](CN)CCl	48
NCC[C@H](CCl)C(=O)O	2
COC[C@H](Cl)NC(C)=O	63
NC[C@H](CCl)CC(=O)O	0

C19H31NO2:

isomer	ΔH relative to the lowest isomer listed (kJ/mol)
O=C(N[C@H]1CC[C@H]2CCCCC[C@@H]2C1)[C@H]1CCO[C@@H]2C[C@H]2C1	58
O=C(N[C@H]1CC[C@H]2CCCCC[C@@H]2C1)[C@H]1CCO[C@H]2C[C@H]2C1	0
O=C(N[C@H]1CC[C@H]2CCCCC[C@@H]2C1)[C@H]1CCO[C@@H]2C[C@@H]2C1	20
O=C(N[C@H]1CC[C@H]2CCCCC[C@@H]2C1)[C@@H]1CCO[C@H]2C[C@H]2C1	22

C9H12F3NO:

isomer	ΔH relative to the lowest isomer listed (kJ/mol)
CC(=O)N[C@H]1C=CCC[C@@H]1C(F)(F)F	0
CC(=O)N[C@H]1C=CCC[C@H]1C(F)(F)F	1